Calculated conformers (gas phase, atoms numbered as in the SMILES, hydrogens last, ±0.4 kJ/mol)

CCN1CSC[C@@H]2CCC[C@]21NC[C@H]1CNc2[nH]nnc21

| conformer | shape | energy above the lowest (kJ/mol) |
| --- | --- | --- |
| 1 | C1-C2-N3-C4 -79°; C10-C11-N12-C13 34°; C11-N12-C13-C14 172°; N12-C13-C14-C15 -60°; C2 on N3 equatorial; C8 on C7 equatorial; C10 on C11 equatorial; N12 on C11 axial | 0.0 |
| 2 | C1-C2-N3-C4 55°; C10-C11-N12-C13 48°; C11-N12-C13-C14 71°; N12-C13-C14-C15 149°; C2 on N3 axial; C8 on C7 equatorial; C10 on C11 equatorial; N12 on C11 axial | 8.8 |
| 3 | C1-C2-N3-C4 -170°; C10-C11-N12-C13 -36°; C11-N12-C13-C14 -171°; N12-C13-C14-C15 -53° | 9.2 |
| 4 | C1-C2-N3-C4 -86°; C10-C11-N12-C13 61°; C11-N12-C13-C14 -173°; N12-C13-C14-C15 73°; C2 on N3 equatorial; C8 on C7 equatorial; C10 on C11 equatorial; N12 on C11 axial | 12.1 |
| 5 | C1-C2-N3-C4 66°; C10-C11-N12-C13 64°; C11-N12-C13-C14 167°; N12-C13-C14-C15 65° | 15.8 |

COCC(=N)CCC(C)=O

| conformer | shape | energy above the lowest (kJ/mol) |
| --- | --- | --- |
| 1 | C1-O2-C3-C4 83°; O2-C3-C4-N5 9°; C3-C4-C6-C7 179°; C4-C6-C7-C8 -67°; C6-C7-C8-C9 149°; hydrogen bond N5-H···O2 2.24 Å | 0.0 |
| 2 | C1-O2-C3-C4 84°; O2-C3-C4-N5 8°; C3-C4-C6-C7 139°; C4-C6-C7-C8 -64°; C6-C7-C8-C9 175°; hydrogen bond N5-H···O2 2.24 Å | 0.5 |
| 3 | C1-O2-C3-C4 -66°; O2-C3-C4-N5 133°; C3-C4-C6-C7 173°; C4-C6-C7-C8 -66°; C6-C7-C8-C9 154° | 3.5 |
| 4 | C1-O2-C3-C4 -180°; O2-C3-C4-N5 0°; C3-C4-C6-C7 180°; C4-C6-C7-C8 180°; C6-C7-C8-C9 -179°; hydrogen bond N5-H···O2 2.15 Å | 4.5 |
| 5 | C1-O2-C3-C4 -83°; O2-C3-C4-N5 -11°; C3-C4-C6-C7 174°; C4-C6-C7-C8 178°; C6-C7-C8-C9 -180°; hydrogen bond N5-H···O2 2.24 Å | 6.2 |

CC(=O)CCOS(C)(=O)=O

| conformer | shape | energy above the lowest (kJ/mol) |
| --- | --- | --- |
| 1 | C1-C2-C4-C5 162°; C2-C4-C5-O6 -70°; C4-C5-O6-S7 157°; C5-O6-S7-C8 -85° | 0.0 |
| 2 | C1-C2-C4-C5 -81°; C2-C4-C5-O6 -67°; C4-C5-O6-S7 104°; C5-O6-S7-C8 -131° | 6.4 |
| 3 | C1-C2-C4-C5 -175°; C2-C4-C5-O6 -172°; C4-C5-O6-S7 -69°; C5-O6-S7-C8 -152° | 6.7 |
| 4 | C1-C2-C4-C5 179°; C2-C4-C5-O6 180°; C4-C5-O6-S7 -179°; C5-O6-S7-C8 180° | 9.7 |
| 5 | C1-C2-C4-C5 -162°; C2-C4-C5-O6 68°; C4-C5-O6-S7 178°; C5-O6-S7-C8 153° | 9.7 |

C#C[C@@H]1C[C@@H](C#N)CCN1P(C)C

| conformer | shape | energy above the lowest (kJ/mol) |
| --- | --- | --- |
| 1 | C9-N10-P11-C12 64°; C2 on C3 axial; C6 on C5 equatorial; P11 on N10 equatorial | 0.0 |
| 2 | C9-N10-P11-C12 -64°; C2 on C3 equatorial; C6 on C5 axial; P11 on N10 equatorial | 16.7 |
| 3 | C9-N10-P11-C12 -116°; C2 on C3 equatorial; C6 on C5 axial; P11 on N10 axial | 21.4 |
| 4 | C9-N10-P11-C12 53° | 24.9 |
| 5 | C9-N10-P11-C12 -63°; C2 on C3 axial; C6 on C5 equatorial; P11 on N10 axial | 26.7 |

CC(=O)OCC(=O)/C=C(/O)C#N

| conformer | shape | energy above the lowest (kJ/mol) |
| --- | --- | --- |
| 1 | C1-C2-O4-C5 173°; C2-O4-C5-C6 -74°; O4-C5-C6-O7 -2°; C5-C6-C8-C9 176°; C8-C9-O10-H19 180° | 0.0 |
| 2 | C1-C2-O4-C5 -174°; C2-O4-C5-C6 74°; O4-C5-C6-O7 4°; C5-C6-C8-C9 -177°; C8-C9-O10-H19 180° | 0.1 |
| 3 | C1-C2-O4-C5 -177°; C2-O4-C5-C6 -71°; O4-C5-C6-O7 163°; C5-C6-C8-C9 177°; C8-C9-O10-H19 179° | 2.7 |
| 4 | C1-C2-O4-C5 -179°; C2-O4-C5-C6 -72°; O4-C5-C6-O7 166°; C5-C6-C8-C9 178°; C8-C9-O10-H19 180° | 2.7 |
| 5 | C1-C2-O4-C5 -174°; C2-O4-C5-C6 74°; O4-C5-C6-O7 3°; C5-C6-C8-C9 -6°; C8-C9-O10-H19 -2° | 3.1 |

CC(=O)C/C=C\B(O)O

| conformer | shape | energy above the lowest (kJ/mol) |
| --- | --- | --- |
| 1 | C1-C2-C4-C5 92°; C2-C4-C5-C6 89°; C5-C6-B7-O8 -34°; C6-B7-O8-H17 -6°; C6-B7-O9-H18 179°; hydrogen bond O8-H···O3 1.83 Å | 0.0 |
| 2 | C1-C2-C4-C5 84°; C2-C4-C5-C6 -109°; C5-C6-B7-O8 -172°; C6-B7-O8-H17 -179°; C6-B7-O9-H18 -180° | 26.6 |
| 3 | C1-C2-C4-C5 90°; C2-C4-C5-C6 -117°; C5-C6-B7-O8 -50°; C6-B7-O8-H17 -5°; C6-B7-O9-H18 -2° | 29.9 |
| 4 | C1-C2-C4-C5 -158°; C2-C4-C5-C6 -65°; C5-C6-B7-O8 -31°; C6-B7-O8-H17 177°; C6-B7-O9-H18 -179° | 31.7 |